## Electron affinities of radicals, calculated (isolated molecules, 298.15 K, from a machine-learned potential, ±2 kJ/mol)

radical: anion, electron affinity (kJ/mol)
C=C[C](N)C(=O)NCS: C=C[C-](N)C(=O)NCS, 156
C=CC([NH])C(=O)NCS: C=CC([NH-])C(=O)NCS, 178
CSCC(C[CH]S(C)(=O)=O)C(C)(C)C: CSCC(C[CH-]S(C)(=O)=O)C(C)(C)C, 209
[CH2]S(=O)(=O)CCC(CSC)C(C)(C)C: [CH2-]S(=O)(=O)CCC(CSC)C(C)(C)C, 230
C=CC(N)C(=O)NC[S]: C=CC(N)C(=O)NC[S-], 245
[O]Cc1csc(C(=O)O)n1: O=C(O)c1nc(C[O-])cs1, 260
C=CC(N)C(=O)[N]CS: C=CC(N)C(=O)[N-]CS, 306
[O]C(=O)c1nc(CO)cs1: O=C([O-])c1nc(CO)cs1, 397